Calculated geometry and vibrations (isolated molecules, Å, at the energy minimum)

C#CC[C@H]1CC[C@H]1c1ccc(C#N)cc1, C14H13N:

Vibrational wavenumbers, cm⁻¹: 34, 49, 76, 97, 134, 138, 166, 242, 260, 314, 337, 340, 406, 410, 444, 486, 534, 550, 577, 644, 646, 651, 658, 698, 748, 774, 811, 847, 854, 891, 910, 949, 955, 976, 988, 990, 1021, 1040, 1061, 1097, 1136, 1145, 1180, 1202, 1212, 1225, 1233, 1255, 1269, 1272, 1294, 1314, 1322, 1339, 1378, 1396, 1444, 1477, 1491, 1510, 1548, 1607, 1659, 2173, 2280, 3037, 3059, 3066, 3072, 3081, 3088, 3119, 3132, 3191, 3195, 3210, 3211, 3462
Zero-point energy: 143.1 kcal/mol
Entropy at 298.15 K (vibrations below 60 cm^-1 counted as 60): 482.5 J/(mol K)
Rotational constants (GHz): 1.010, 0.394, 0.320

28
C14H13N
C -0.6469 1.2885 -0.4636
C 3.4335 1.2257 -0.4223
N 0.1163 -3.5780 4.3631
C 0.1876 1.0060 -1.7615
H -2.1808 2.2428 -1.6883
H -1.9969 -1.1301 -0.2424
C -1.1111 -1.9466 1.5130
H -1.2613 0.7694 -3.4789
C -1.2761 -0.9650 0.5453
H 1.2560 -0.4277 3.4090
H -1.1905 -0.5868 -2.3407
H 4.2485 1.6829 0.0812
H 0.4842 1.9631 -2.1915
H -2.7936 0.7564 -0.9525
C 2.5211 0.6894 -1.0002
C -1.0989 0.4951 -2.4392
H -1.6899 -2.8579 1.4736
H 0.9602 1.3024 1.6737
C -0.5364 0.2193 0.5857
H 1.1196 -0.8541 -1.2121
C 1.3924 0.0824 -1.7034
C -1.9092 1.2421 -1.3589
C 0.3757 0.3937 1.6310
H -0.4333 2.2510 -0.0020
H 1.6984 -0.1691 -2.7212
C -0.0235 -2.7641 3.5509
C -0.1955 -1.7547 2.5470
C 0.5500 -0.5759 2.6051

C#CC[C@H]1CC[C@@H]1c1ccc(C#N)cc1, C14H13N:

Vibrational wavenumbers, cm⁻¹: 28, 41, 55, 102, 126, 132, 161, 221, 233, 313, 334, 344, 355, 408, 481, 496, 549, 552, 567, 644, 650, 654, 661, 713, 740, 791, 798, 849, 855, 881, 905, 923, 949, 976, 981, 991, 1033, 1040, 1077, 1100, 1128, 1146, 1199, 1220, 1222, 1225, 1247, 1251, 1260, 1266, 1294, 1317, 1330, 1339, 1381, 1405, 1450, 1475, 1490, 1511, 1548, 1610, 1659, 2174, 2279, 3035, 3052, 3063, 3069, 3070, 3077, 3123, 3136, 3181, 3183, 3208, 3209, 3462
Zero-point energy: 143.0 kcal/mol
Entropy at 298.15 K (vibrations below 60 cm^-1 counted as 60): 487.5 J/(mol K)
Rotational constants (GHz): 1.413, 0.289, 0.263

28
C14H13N
H 2.1984 2.1683 2.6032
H -1.5490 -0.0156 -1.3934
C 0.0603 2.3161 2.7086
C 1.3907 -0.8223 -2.9248
C 0.1631 -0.0684 -2.6772
C -1.1691 0.7782 1.3251
C 0.0782 3.3875 3.6616
H -0.4347 -0.0512 -3.5907
C 0.0225 0.2237 0.8485
C -0.9017 -2.1144 0.0030
C 1.2587 1.7760 2.2429
H -2.0498 -2.3873 -1.9375
H -2.1187 0.3965 0.9742
H 2.1604 0.3212 0.9591
H -0.3076 -2.7378 -2.0068
N 0.0928 4.2530 4.4312
C 0.0147 -0.8772 -0.1622
H -2.0828 2.2365 2.6111
C 2.3978 -1.4614 -3.1006
C -0.6656 -0.6419 -1.5349
H 1.0364 -1.2169 -0.3420
C 1.2304 0.7392 1.3208
H -1.8321 -1.8516 0.5054
C -1.0751 -2.1282 -1.5313
H 3.2879 -2.0140 -3.2718
C -1.1583 1.8135 2.2460
H 0.4233 0.9680 -2.4506
H -0.4710 -2.9895 0.4831

C#CC[C@H]1CC[C@H]1c1ccc([N+](=O)[O-])cc1, C13H13NO2:

Vibrational wavenumbers, cm⁻¹: 29, 44, 56, 80, 99, 149, 151, 193, 267, 284, 315, 339, 342, 418, 422, 427, 497, 530, 546, 630, 636, 646, 651, 678, 710, 762, 768, 787, 850, 862, 870, 892, 912, 949, 956, 985, 988, 996, 1022, 1035, 1061, 1097, 1128, 1135, 1144, 1181, 1204, 1213, 1233, 1255, 1269, 1272, 1294, 1316, 1330, 1345, 1375, 1386, 1396, 1448, 1477, 1490, 1510, 1536, 1582, 1648, 1653, 2173, 3037, 3060, 3066, 3072, 3081, 3089, 3119, 3132, 3194, 3201, 3233, 3235, 3461
Zero-point energy: 145.7 kcal/mol
Entropy at 298.15 K (vibrations below 60 cm^-1 counted as 60): 499.6 J/(mol K)
Rotational constants (GHz): 0.939, 0.321, 0.269

29
C13H13NO2
C 0.3035 0.0348 2.8988
C 0.5379 -3.3752 -1.4221
H 0.0629 2.8575 -1.2273
H 2.0492 -1.0343 0.2307
H -0.9680 1.9949 0.4852
O 0.8897 -1.0623 4.8382
C 0.5596 0.5069 0.1756
H 0.0609 -0.3337 -3.1156
H 1.7270 0.4470 -1.5891
C -1.1573 1.2617 -2.2832
C 1.2254 -0.7039 2.1736
H 1.8274 -1.4468 2.6721
H -1.6060 1.4890 -3.2473
H -1.9213 1.3468 -1.5101
H -1.4846 -1.0303 -0.5806
C -0.2165 -2.4362 -1.4781
H -1.1923 1.5582 2.9084
O -0.6667 0.4399 4.9495
C -1.0953 -1.2718 -1.5721
C 0.7031 0.6871 -1.3084
C 0.1399 2.0037 -1.8972
C -0.3821 -0.0644 -2.1564
H -1.9540 -1.5194 -2.1999
C -0.3537 1.2338 0.9441
C -0.4901 1.0031 2.3070
H 0.7050 2.3011 -2.7779
C 1.3428 -0.4601 0.8140
H 1.1882 -4.2127 -1.3696
N 0.1654 -0.2143 4.3374

C#CC[C@H]1CC[C@@H]1c1ccc([N+](=O)[O-])cc1, C13H13NO2:

Vibrational wavenumbers, cm⁻¹: 25, 38, 53, 59, 104, 134, 139, 190, 244, 258, 313, 334, 352, 372, 418, 465, 512, 527, 544, 639, 643, 650, 659, 678, 706, 755, 769, 796, 851, 861, 869, 884, 906, 924, 950, 980, 986, 997, 1033, 1034, 1077, 1100, 1124, 1134, 1144, 1199, 1221, 1225, 1245, 1250, 1260, 1266, 1295, 1321, 1336, 1345, 1379, 1386, 1402, 1455, 1475, 1490, 1511, 1536, 1583, 1648, 1653, 2173, 3035, 3053, 3063, 3068, 3070, 3077, 3124, 3136, 3184, 3186, 3233, 3234, 3462
Zero-point energy: 145.5 kcal/mol
Entropy at 298.15 K (vibrations below 60 cm^-1 counted as 60): 505.3 J/(mol K)
Rotational constants (GHz): 1.271, 0.240, 0.220

29
C13H13NO2
H 0.6100 -1.9398 1.8525
O -0.5568 -1.4215 -5.2748
N 0.4527 -1.0712 -4.6804
C 0.2073 -1.1935 2.5412
C -1.3474 0.9655 2.4881
H -2.0808 -0.1275 -0.9735
C 0.3019 -0.6070 -3.2972
H 2.1403 0.5436 -0.7260
C -0.9643 -0.5855 -2.7311
H -1.8139 -0.9067 -3.3126
C 2.2255 0.1093 3.7009
H -2.1055 1.6290 0.5429
C 1.2721 0.2283 -1.2889
H 2.3945 -0.2398 -3.0762
H -0.9206 2.7805 1.1899
H 0.8453 1.0577 1.1080
H -0.6652 1.3610 3.2400
C 1.4282 -0.2066 -2.5985
C -1.0967 -0.1474 -1.4223
O 1.5789 -1.0810 -5.1558
H 3.0296 0.6244 4.1644
C 1.3177 -0.4938 3.1851
H -0.3586 -1.7374 3.3000
C -0.7257 -0.2572 1.7839
C 0.0154 0.2659 -0.6819
C -1.2106 1.7333 1.1553
C -0.1223 0.7143 0.7373
H -1.5112 -0.8507 1.3114
H -2.3397 0.8538 2.9182

C#CC[C@H]1CC[C@H]1c1ccccc1, C13H14:

Vibrational wavenumbers, cm⁻¹: 33, 60, 80, 134, 139, 196, 223, 322, 343, 351, 410, 430, 460, 520, 611, 627, 642, 647, 665, 712, 748, 779, 834, 861, 886, 908, 927, 935, 965, 973, 989, 1004, 1005, 1020, 1051, 1061, 1087, 1115, 1128, 1172, 1199, 1204, 1220, 1236, 1250, 1267, 1274, 1296, 1322, 1328, 1352, 1374, 1390, 1477, 1481, 1490, 1510, 1534, 1629, 1654, 2173, 3038, 3042, 3067, 3069, 3077, 3089, 3119, 3133, 3162, 3178, 3187, 3195, 3206, 3464
Zero-point energy: 144.0 kcal/mol
Entropy at 298.15 K (vibrations below 60 cm^-1 counted as 60): 448.2 J/(mol K)
Rotational constants (GHz): 1.458, 0.491, 0.420

27
C13H14
C -1.9302 0.4902 -0.6095
C 0.7400 -1.3112 -0.6110
C -0.3166 -1.0626 0.5097
C -1.1093 1.0980 1.5598
H -1.9568 -0.2029 -1.4420
H -3.2489 3.4513 0.3794
H -3.2993 1.8635 -1.5219
C 3.4866 -0.5782 -2.6691
C -1.1267 0.1985 0.4970
H -0.5002 0.8887 2.4288
C 0.8009 -1.2869 1.5508
H 0.6436 0.5495 -1.7028
H 2.6810 -1.8341 0.4051
C -2.6876 1.6526 -0.6557
C -2.6606 2.5454 0.4127
H 1.6855 0.6055 -0.3000
C -1.8731 2.2626 1.5207
H -1.8491 2.9475 2.3570
H -0.9909 -1.9222 0.5258
H 1.2776 -0.3498 1.8352
H 0.4140 -1.9238 -1.4506
C 2.5343 -0.3093 -1.9802
H 1.4291 -3.0889 0.4699
H 0.5462 -1.8395 2.4521
C 1.6093 -2.0158 0.4544
C 1.3756 -0.0271 -1.1355
H 4.3254 -0.8011 -3.2800

C#CC[C@H]1CC[C@@H]1c1ccccc1, C13H14:

Vibrational wavenumbers, cm⁻¹: 31, 46, 79, 116, 144, 210, 220, 331, 338, 346, 369, 411, 510, 535, 627, 635, 639, 648, 659, 711, 748, 765, 800, 858, 877, 904, 920, 927, 952, 978, 988, 1004, 1019, 1034, 1051, 1073, 1089, 1115, 1145, 1172, 1200, 1220, 1223, 1246, 1251, 1258, 1264, 1294, 1322, 1334, 1352, 1383, 1411, 1475, 1488, 1490, 1511, 1534, 1630, 1653, 2172, 3034, 3050, 3060, 3065, 3067, 3076, 3119, 3132, 3168, 3170, 3185, 3194, 3206, 3462
Zero-point energy: 144.0 kcal/mol
Entropy at 298.15 K (vibrations below 60 cm^-1 counted as 60): 448.9 J/(mol K)
Rotational constants (GHz): 1.491, 0.489, 0.422

27
C13H14
H -2.4897 -0.0075 0.0929
H -2.2834 3.6213 2.3591
H 0.1195 3.8194 1.7973
H 1.8881 -0.2502 0.5075
C 1.0118 -2.1950 0.6718
C -0.4807 -3.9289 -0.7003
C -2.5366 1.7925 1.2619
H -1.0743 -4.6196 -1.2456
C -1.9179 0.8319 0.4678
H -3.5868 1.6979 1.5003
C 0.1959 -3.1564 -0.0680
H 2.9548 -0.8935 -1.6442
H 1.5271 -1.8718 -2.0560
H -0.6613 -0.8407 -1.0340
C -0.5654 0.9302 0.1412
H 1.5356 1.1773 -1.7000
C 0.1574 2.0199 0.6339
C 1.0039 0.2450 -1.8873
C -0.4555 2.9821 1.4271
H 0.5443 0.2866 -2.8721
C 1.8760 -0.9803 -1.5358
H 0.5019 -1.9404 1.6037
H 1.2086 2.1204 0.3949
C 0.0896 -0.1245 -0.6936
C -1.8062 2.8715 1.7441
H 1.9566 -2.6688 0.9463
C 1.2866 -0.9183 -0.1127